Reaction enthalpies from bond strengths (computed, gas phase, 298.15 K, bond dissociation enthalpies in kJ/mol, ±3 kJ/mol)

C=Cc1cccc(C(=O)CC2CC2)c1 + bromine (BrBr) → C=Cc1cccc(C(=O)CBr)c1 + bromocyclopropane (BrC1CC1); broken C-C in C=Cc1cccc(C(=O)CC2CC2)c1 388.0, Br-Br in bromine (BrBr) 192.5; formed C-Br in C=Cc1cccc(C(=O)CBr)c1 262.1, C-Br in bromocyclopropane (BrC1CC1) 324.3; ΔH 580.5 - 586.4 = -5.9 kJ/mol